Conformers (calculated, isolated molecules, atoms numbered as in the SMILES, hydrogens last, ±0.004 eV)

**CC(=O)N(/C=N/O)[C@]1(O)C[C@H](C(N)=O)S[C@H]1COc1ccccc1**

conformer	shape	energy above the lowest (eV)
1	C1-C2-N4-C5 -4°; C2-N4-C5-N6 -139°; C5-N6-O7-H29 -178°; C2-N4-C8-O9 -173°; N4-C8-O9-H30 -51°; hydrogen bond O9-H···N6 1.95 Å	0.000
2	C1-C2-N4-C5 16°; C2-N4-C5-N6 58°; C5-N6-O7-H29 -177°; C2-N4-C8-O9 48°; N4-C8-O9-H30 -53°; hydrogen bond O9-H···O3 1.81 Å	0.033
3	C1-C2-N4-C5 6°; C2-N4-C5-N6 121°; C5-N6-O7-H29 179°; C2-N4-C8-O9 46°; N4-C8-O9-H30 -53°; hydrogen bond O9-H···O3 1.80 Å	0.053
4	C1-C2-N4-C5 -20°; C2-N4-C5-N6 -142°; C5-N6-O7-H29 -178°; C2-N4-C8-O9 -169°; N4-C8-O9-H30 -61°; hydrogen bond O9-H···N6 1.92 Å	0.130

**CC(=O)N(/C=N/O)[C@]1(O)C[C@@H](C(N)=O)S[C@@H]1COc1ccccc1**

conformer	shape	energy above the lowest (eV)
1	C1-C2-N4-C5 4°; C2-N4-C5-N6 -56°; C5-N6-O7-H29 178°; C2-N4-C8-O9 -56°; N4-C8-O9-H30 59°; hydrogen bond O9-H···O3 1.91 Å; hydrogen bond N13-H···O9 1.94 Å	0.000
2	C1-C2-N4-C5 -5°; C2-N4-C5-N6 -57°; C5-N6-O7-H29 178°; C2-N4-C8-O9 -53°; N4-C8-O9-H30 61°; hydrogen bond O9-H···O3 1.92 Å; hydrogen bond N13-H···O9 1.94 Å	0.053
3	C1-C2-N4-C5 20°; C2-N4-C5-N6 162°; C5-N6-O7-H29 177°; C2-N4-C8-O9 151°; N4-C8-O9-H30 62°; hydrogen bond O9-H···N6 1.85 Å; hydrogen bond N13-H···O9 1.94 Å	0.054
4	C1-C2-N4-C5 2°; C2-N4-C5-N6 -137°; C5-N6-O7-H29 178°; C2-N4-C8-O9 -55°; N4-C8-O9-H30 58°; hydrogen bond O9-H···O3 1.81 Å; hydrogen bond N13-H···O9 1.93 Å	0.083
5	C1-C2-N4-C5 31°; C2-N4-C5-N6 36°; C5-N6-O7-H29 -176°; C2-N4-C8-O9 -60°; N4-C8-O9-H30 62°; hydrogen bond O9-H···O3 2.01 Å; hydrogen bond N13-H···O9 1.95 Å	0.203

**CC[C@H](C)Oc1cnn(C(F)(F)F)c1/C=C/c1nnns1**

conformer	shape	energy above the lowest (eV)
1	C1-C2-C3-C4 -177°; C2-C3-O5-C6 -160°; C3-O5-C6-C7 0°; N8-N9-C10-F11 -4°; N9-C14-C15-C16 -180°	0.000
2	C1-C2-C3-C4 -65°; C2-C3-O5-C6 -161°; C3-O5-C6-C7 4°; N8-N9-C10-F11 -123°; N9-C14-C15-C16 178°	0.021
3	C1-C2-C3-C4 58°; C2-C3-O5-C6 -75°; C3-O5-C6-C7 -8°; N8-N9-C10-F11 121°; N9-C14-C15-C16 -178°	0.027
4	C1-C2-C3-C4 59°; C2-C3-O5-C6 -160°; C3-O5-C6-C7 6°; N8-N9-C10-F11 1°; N9-C14-C15-C16 180°	0.038